**Reaction enthalpies from bond strengths (computed, isolated molecules, 298.15 K, bond dissociation enthalpies in kJ/mol, from a machine-learned potential, ±1.9 kJ/mol)**

CC(=O)SC[SiH3] + Cl -> O=C(CCl)SC[SiH3] + [H][H]
Broken: C-H in CC(=O)SC[SiH3] 405.9, Cl-H in Cl 431.1
Formed: C-Cl in O=C(CCl)SC[SiH3] 312.3, H-H in [H][H] 435.4
ΔH = 837.0 - 747.7 = 89.3 kJ/mol

CCCC(=O)SC + O -> CSC(=O)CCO + C
Broken: C-C in CCCC(=O)SC 376.7, O-H in O 496.4
Formed: C-O in CSC(=O)CCO 402.6, C-H in C 438.0
ΔH = 873.1 - 840.6 = 32.5 kJ/mol